# Bonds broken and formed, calculated (gas phase, 298.15 K, bond dissociation enthalpies in kcal/mol, ±0.5 kcal/mol)

COC1CCC(=O)CC1 + N → CN + O=C1CCC(O)CC1
Broken: C-O in COC1CCC(=O)CC1 84.5, N-H in N 107.2
Formed: C-N in CN 84.2, O-H in O=C1CCC(O)CC1 106.4
ΔH = 191.7 - 190.6 = 1.1 kcal/mol

NS(=O)(=O)CC1CC1 + C → CC1CC1 + CS(N)(=O)=O
Broken: C-C in NS(=O)(=O)CC1CC1 101.9, C-H in C 104.7
Formed: C-C in CC1CC1 98.5, C-H in CS(N)(=O)=O 104.5
ΔH = 206.6 - 203.0 = 3.6 kcal/mol

C=C(C)C[N+](=O)[O-] + Cl → C=C(C)CCl + O=[NH+][O-]
Broken: C-N in C=C(C)C[N+](=O)[O-] 47.6, Cl-H in Cl 103.0
Formed: C-Cl in C=C(C)CCl 71.3, N-H in O=[NH+][O-] 70.4
ΔH = 150.6 - 141.7 = 8.9 kcal/mol

CCNC(=O)CC#N + CCl → C + CCNC(=O)C(Cl)C#N
Broken: H-C in CCNC(=O)CC#N 91.7, C-Cl in CCl 83.6
Formed: H-C in C 104.7, C-Cl in CCNC(=O)C(Cl)C#N 66.4
ΔH = 175.3 - 171.1 = 4.2 kcal/mol